Bond dissociation enthalpy by substituent (computed, gas phase, 298.15 K, ±0.6 kcal/mol)

substituent	molecule	product	bond dissociation enthalpy (kcal/mol)
isopropyl	Cc1cc2ccc(C(C)C)cc2o1	Cc1cc2[c]cc(C(C)C)cc2o1 + [H]	113.1
cyclopropyl	Cc1cc2ccc(C3CC3)cc2o1	Cc1cc2[c]cc(C3CC3)cc2o1 + [H]	113.1
amino	Cc1cc2ccc(N)cc2o1	Cc1cc2[c]cc(N)cc2o1 + [H]	113.2
methylthio	CSc1ccc2cc(C)oc2c1	CSc1c[c]c2cc(C)oc2c1 + [H]	113.2
hydroxymethyl	Cc1cc2ccc(CO)cc2o1	Cc1cc2[c]cc(CO)cc2o1 + [H]	113.2
methoxy	COc1ccc2cc(C)oc2c1	COc1c[c]c2cc(C)oc2c1 + [H]	113.3
hydroxy	Cc1cc2ccc(O)cc2o1	Cc1cc2[c]cc(O)cc2o1 + [H]	113.4
acetamido	CC(=O)Nc1ccc2cc(C)oc2c1	CC(=O)Nc1c[c]c2cc(C)oc2c1 + [H]	113.4
acetoxy	CC(=O)Oc1ccc2cc(C)oc2c1	CC(=O)Oc1c[c]c2cc(C)oc2c1 + [H]	113.6
methoxycarbonyl	COC(=O)c1ccc2cc(C)oc2c1	COC(=O)c1c[c]c2cc(C)oc2c1 + [H]	113.6
carboxy	Cc1cc2ccc(C(=O)O)cc2o1	Cc1cc2[c]cc(C(=O)O)cc2o1 + [H]	113.7
cyano	Cc1cc2ccc(C#N)cc2o1	Cc1cc2[c]cc(C#N)cc2o1 + [H]	114.0